**Conformers, calculated (gas phase, atoms numbered as in the SMILES, hydrogens last, ±0.1 kcal/mol)**

C[C@@H](C(=O)O)[Si](C)(C)C:

conformer: shape | energy above the lowest (kcal/mol)
- 1: C1-C2-C3-O4 35°; C2-C3-O5-H14 -177°; C1-C2-Si6-C7 -50° | 0.00
- 2: C1-C2-C3-O4 -153°; C2-C3-O5-H14 178°; C1-C2-Si6-C7 175° | 0.78
- 3: C1-C2-C3-O4 27°; C2-C3-O5-H14 2°; C1-C2-Si6-C7 -62° | 4.82
- 4: C1-C2-C3-O4 -156°; C2-C3-O5-H14 -4°; C1-C2-Si6-C7 48° | 5.46

CSNC(N)=O:

- 1: C1-S2-N3-C4 -82°; S2-N3-C4-N5 -3°; N3-C4-N5-H11 -21° | 0.00
- 2: C1-S2-N3-C4 69°; S2-N3-C4-N5 -177°; N3-C4-N5-H11 -169° | 3.18
- 3: C1-S2-N3-C4 -82°; S2-N3-C4-N5 -172°; N3-C4-N5-H11 -26° | 4.00

C#C/C=C\CC:

- 1: C3-C4-C5-C6 115° | 0.00
- 2: C3-C4-C5-C6 0° | 2.77

C#C/C=C/C(=C)c1ccco1:

- 1: C3-C4-C5-C6 -163°; C4-C5-C7-C8 28° | 0.00
- 2: C3-C4-C5-C6 38°; C4-C5-C7-C8 8° | 0.36
- 3: C3-C4-C5-C6 172°; C4-C5-C7-C8 139° | 0.64
- 4: C3-C4-C5-C6 33°; C4-C5-C7-C8 -160° | 1.86

C#C/C=C\C(=C)c1ccco1:

- 1: C3-C4-C5-C6 37°; C4-C5-C7-C8 10° | 0.00
- 2: C3-C4-C5-C6 135°; C4-C5-C7-C8 -15° | 1.47
- 3: C3-C4-C5-C6 -31°; C4-C5-C7-C8 -177° | 1.53

CS(=O)(=O)[C@@H]1CCS[C@H](F)C1:

- 1: C1-S2-C5-C6 65°; S2 on C5 equatorial; F10 on C9 equatorial | 0.00
- 2: C1-S2-C5-C6 65° | 0.26
- 3: C1-S2-C5-C6 -176°; S2 on C5 equatorial; F10 on C9 equatorial | 0.38
- 4: C1-S2-C5-C6 -169° | 1.28
- 5: C1-S2-C5-C6 71° | 1.59